Calculated electron affinities of radicals (gas phase, 298.15 K, machine-learned potential, ±3 kJ/mol)

radical	anion	electron affinity (kJ/mol)
[O]B(OC(F)(F)F)C(O)(CNc1cnsc1)c1nnns1	[O-]B(OC(F)(F)F)C(O)(CNc1cnsc1)c1nnns1	491